# Calculated geometry and vibrations of O=C(O)C[C@@H]1[C@H]2[C@@H](Br)[C@@H]12, C6H7BrO2 (gas phase, Å, at the energy minimum)

16
O=C(O)C[C@@H]1[C@H]2[C@@H](Br)[C@@H]12 C6H7BrO2
C 0.5979 0.4104 -2.0290
H -1.0861 1.0250 -0.9069
H -1.2222 -0.5677 -1.6122
H 0.9203 1.1353 -3.7182
H 0.5070 -1.4345 0.0860
C -0.5358 0.0997 -1.0886
C -0.0606 -0.5164 0.1970
H -1.9682 -0.0654 1.4669
C 0.3419 0.3913 1.3105
O 0.1431 0.9693 -3.1703
O 1.7626 0.2003 -1.8254
H -0.1352 -0.0596 3.4093
Br 1.0955 -2.1418 2.7385
H 0.5143 1.4534 1.3017
C -0.9477 -0.3990 1.3941
C 0.0734 -0.5002 2.4465

Frequencies (harmonic, cm-1): 27, 58, 80, 152, 264, 291, 377, 401, 499, 534, 632, 650, 661, 748, 787, 840, 899, 929, 949, 993, 1077, 1102, 1122, 1147, 1167, 1188, 1219, 1241, 1304, 1320, 1351, 1403, 1461, 1472, 1826, 3053, 3096, 3133, 3202, 3239, 3251, 3775
Zero-point energy: 75.7 kcal/mol
Entropy at 298.15 K (vibrations below 60 cm^-1 counted as 60): 405.5 J/(mol K)
Rotational constants (GHz): 3.126, 0.446, 0.412